Enthalpies of homolysis, calculated (gas phase, 298.15 K, machine-learned potential, ±0.5 kcal/mol):

**C#CC1COC(C2CC2)C1**

bond	radicals formed	enthalpy of homolysis (kcal/mol)
C-H	C#C[C]1COC(C2CC2)C1 + hydrogen atom ([H])	86.2
C-H	C#CC1CO[C](C2CC2)C1 + hydrogen atom ([H])	91.8
C-H	C#CC1[CH]OC(C2CC2)C1 + hydrogen atom ([H])	94.2
C-C	C#CC1C[CH]OC1 + [CH]1CC1	95.0
C-H	C#CC1[CH]C(C2CC2)OC1 + hydrogen atom ([H])	99.9
C-H	C#CC1COC([C]2CC2)C1 + hydrogen atom ([H])	107.1
C-H	C#CC1COC(C2[CH]C2)C1 + hydrogen atom ([H])	109.1
C-C	[C]#C + [CH]1COC(C2CC2)C1	122.7
C-H	[C]#CC1COC(C2CC2)C1 + hydrogen atom ([H])	133.3

**C#CC1COC(C=[N+]=[N-])C1**

bond	radicals formed	enthalpy of homolysis (kcal/mol)
C-H	C#CC1CO[C](C=[N+]=[N-])C1 + hydrogen atom ([H])	68.1
C-C	C#CC1C[CH]OC1 + [CH]=[N+]=[N-]	82.2
C-H	C#C[C]1COC(C=[N+]=[N-])C1 + hydrogen atom ([H])	86.2
C-H	C#CC1[CH]OC(C=[N+]=[N-])C1 + hydrogen atom ([H])	94.3
C-H	C#CC1COC([C]=[N+]=[N-])C1 + hydrogen atom ([H])	96.7
C-H	C#CC1[CH]C(C=[N+]=[N-])OC1 + hydrogen atom ([H])	99.2
C-C	[C]#C + [N-]=[N+]=CC1C[CH]CO1	122.5
C-H	[C]#CC1COC(C=[N+]=[N-])C1 + hydrogen atom ([H])	133.4